**Conformers, computed (isolated molecules, atoms numbered as in the SMILES, hydrogens last, ±0.4 kJ/mol)**

CN(C)/C=N/C(=O)CB(O)O:

conformer: shape, ΔE (kJ/mol)
1: C1-N2-C4-N5 -176°; C4-N5-C6-O7 -11°; N5-C6-C8-B9 50°; C6-C8-B9-O10 149°; C8-B9-O10-H21 178°; hydrogen bond O11-H···N5 1.88 Å, 0.00
2: C1-N2-C4-N5 -1°; C4-N5-C6-O7 -11°; N5-C6-C8-B9 175°; C6-C8-B9-O10 3°; C8-B9-O10-H21 0°; hydrogen bond O10-H···O7 1.83 Å, 1.25
3: C1-N2-C4-N5 -177°; C4-N5-C6-O7 10°; N5-C6-C8-B9 -139°; C6-C8-B9-O10 156°; C8-B9-O10-H21 -3°; hydrogen bond O11-H···O7 1.89 Å, 11.48

CN(C)/C=N/C(=O)CC#N:

1: C1-N2-C4-N5 -1°; C4-N5-C6-O7 -13°; N5-C6-C8-C9 -42°, 0.00
2: C1-N2-C4-N5 0°; C4-N5-C6-O7 -8°; N5-C6-C8-C9 -38°, 0.01
3: C1-N2-C4-N5 1°; C4-N5-C6-O7 1°; N5-C6-C8-C9 -180°, 1.50
4: C1-N2-C4-N5 177°; C4-N5-C6-O7 -10°; N5-C6-C8-C9 -119°, 5.95

CN(C)/C=N\C(=O)CC#N:

1: C1-N2-C4-N5 4°; C4-N5-C6-O7 37°; N5-C6-C8-C9 68°, 0.00
2: C1-N2-C4-N5 177°; C4-N5-C6-O7 -30°; N5-C6-C8-C9 -160°, 5.63

CN(C)/C=N\C(=O)CC(C)(C)C:

1: C1-N2-C4-N5 173°; C4-N5-C6-O7 -39°; N5-C6-C8-C9 -171°; C6-C8-C9-C10 -65°, 0.00
2: C1-N2-C4-N5 -5°; C4-N5-C6-O7 -37°; N5-C6-C8-C9 98°; C6-C8-C9-C10 -56°, 0.26
3: C1-N2-C4-N5 -5°; C4-N5-C6-O7 -27°; N5-C6-C8-C9 -92°; C6-C8-C9-C10 62°, 2.82

CN(C)/C=N/C(=O)CC(F)(F)F:

1: C1-N2-C4-N5 0°; C4-N5-C6-O7 -1°; N5-C6-C8-C9 -180°; C6-C8-C9-F10 60°, 0.00
2: C1-N2-C4-N5 179°; C4-N5-C6-O7 -15°; N5-C6-C8-C9 -75°; C6-C8-C9-F10 -173°, 1.16
3: C1-N2-C4-N5 179°; C4-N5-C6-O7 -10°; N5-C6-C8-C9 -51°; C6-C8-C9-F10 75°, 1.24
4: C1-N2-C4-N5 -1°; C4-N5-C6-O7 -13°; N5-C6-C8-C9 -82°; C6-C8-C9-F10 64°, 1.31

CN(C)/C=N\C(=O)CC(F)(F)F:

1: C1-N2-C4-N5 -4°; C4-N5-C6-O7 -33°; N5-C6-C8-C9 -90°; C6-C8-C9-F10 -179°, 0.00
2: C1-N2-C4-N5 5°; C4-N5-C6-O7 32°; N5-C6-C8-C9 153°; C6-C8-C9-F10 -171°, 2.72